# Bond lengths and angles of NC(=O)CCCB(O)O, calculated (gas phase, atoms numbered as in the SMILES, hydrogens last)

bond   length (Å)
N1-C2  1.352
C2=O3  1.225
C2-C4  1.508
C4-C5  1.537
C5-C6  1.536
C6-B7  1.584
B7-O8  1.368
B7-O9  1.357

angle     value (degrees)
N1-C2-O3  121.2
N1-C2-C4  116.1
O3-C2-C4  122.7
C2-C4-C5  111.7
C4-C5-C6  114.5
C5-C6-B7  114.2
C6-B7-O8  118.3
C6-B7-O9  123.4
O8-B7-O9  118.3